A relaxed molecule: computed positions (Å); atoms in no particular order

| atom | x (Å) | y (Å) | z (Å) |
| --- | --- | --- | --- |
| H1 | -5.265 | -0.430 | -1.799 |
| N2 | -0.244 | -0.342 | -1.421 |
| C3 | -1.357 | 1.642 | -0.338 |
| H4 | -0.413 | -0.032 | 0.734 |
| C5 | -3.446 | 1.412 | 1.057 |
| C6 | -3.453 | 0.527 | -1.175 |
| H7 | -2.938 | 1.933 | 1.859 |
| H8 | -0.084 | -1.309 | -1.161 |
| C9 | 4.517 | -0.227 | -0.128 |
| N10 | 5.588 | -1.900 | 1.268 |
| H11 | 1.072 | -1.736 | 0.703 |
| C12 | 0.896 | 0.471 | -0.940 |
| H13 | -1.230 | 2.085 | -1.327 |
| C14 | -2.783 | 1.199 | -0.150 |
| H15 | 3.096 | -2.749 | 1.621 |
| C16 | 2.102 | -0.174 | -0.368 |
| H17 | 1.107 | 1.315 | -1.587 |
| C18 | -0.397 | 0.485 | -0.219 |
| H19 | -2.938 | 0.349 | -2.109 |
| C20 | 2.032 | -1.299 | 0.456 |
| C21 | 4.438 | -1.351 | 0.692 |
| H22 | 6.428 | -1.732 | 0.742 |
| H23 | -1.102 | 2.399 | 0.405 |
| H24 | 3.448 | 1.211 | -1.293 |
| C25 | -4.752 | 0.967 | 1.241 |
| C26 | -4.757 | 0.085 | -0.994 |
| C27 | -5.411 | 0.303 | 0.215 |
| H28 | -6.427 | -0.042 | 0.353 |
| H29 | -5.253 | 1.142 | 2.184 |
| C30 | 3.177 | -1.880 | 0.979 |
| C31 | 3.364 | 0.344 | -0.650 |
| H32 | 5.500 | -2.874 | 1.507 |
| H33 | 5.484 | 0.200 | -0.361 |

SMILES: Nc1ccc([C@H]2N[C@@H]2Cc2ccccc2)cc1